A distorted molecule, calculated positions (pm) and forces (nN, ±0.014). Atoms in the order of the SMILES, hydrogens last

Nc1ccc([C@@H](Br)CCc2cccs2)cc1

Energy above the relaxed shape: 55 zJ

atom x y z Fx Fy Fz
N1 262.2 295.6 227.1 -0.023 -0.034 0.008
C2 220.3 189.3 147.1 0.010 -0.017 0.036
C3 150.4 212.1 28.7 -0.005 0.026 -0.041
C4 104.3 105.4 -47.3 -0.021 0.058 -0.005
C5 125.7 -26.2 -7.4 0.012 -0.049 -0.011
C6 71.3 -138.9 -89.1 0.012 -0.017 0.053
Br7 219.1 -241.3 -171.3 -0.001 0.004 0.000
C8 -16.1 -236.8 -12.2 -0.011 0.042 -0.007
C9 -137.7 -167.4 50.3 0.257 0.404 0.413
C10 -222.7 -95.3 -49.6 0.639 -0.554 0.767
C11 -247.0 39.0 -57.9 0.153 -0.747 0.085
C12 -329.4 74.4 -168.6 -0.081 -1.488 -0.407
C13 -366.0 -34.0 -242.7 0.947 -2.442 0.872
S14 -294.3 -193.5 -172.0 -1.967 5.132 -1.763
C15 195.9 -48.6 111.1 0.028 0.037 0.034
C16 242.5 57.2 187.5 -0.001 -0.039 -0.003
H17 276.4 381.9 177.4 0.010 0.032 -0.015
H18 340.3 274.5 287.0 0.004 0.000 -0.003
H19 132.2 313.7 -3.9 0.003 -0.019 0.006
H20 50.0 125.0 -138.9 0.016 -0.014 0.012
H21 17.3 -99.6 -174.8 -0.027 0.007 -0.033
H22 42.6 -284.8 66.1 0.008 0.000 0.023
H23 -48.8 -315.4 -80.4 0.008 -0.019 -0.012
H24 -104.3 -94.5 124.2 0.070 -0.052 0.083
H25 -196.7 -242.4 103.3 -0.023 0.015 -0.009
H26 -206.1 109.7 12.7 0.037 -0.059 0.042
H27 -359.9 175.2 -191.7 -0.073 0.013 -0.095
H28 -427.7 -36.9 -330.9 0.030 -0.229 -0.002
H29 216.3 -149.9 143.3 -0.008 0.009 -0.009
H30 296.8 37.9 279.2 -0.011 0.005 -0.017